Interaction energies, computed (isolated molecules, molecules kept rigid in the shapes that they have in contact, zero with the same shapes far apart, machine-learned potential, ±0.1 kcal/mol):

**O/N=C(/Br)CS and C=C, H···C**

| distance (Å) | energy (kcal/mol) |
| --- | --- |
| 1.95 | -2.1 |
| 2.15 | -4.2 |
| 2.35 | -4.7 |
| 2.55 | -4.4 |
| 2.75 | -3.9 |
| 3.05 | -2.9 |
| 3.35 | -2.1 |
| 3.85 | -1.2 |
| 4.35 | -0.8 |
| 5.35 | -0.3 |
| 6.35 | -0.1 |
| 8.35 | 0.0 |

**Cln1cccc1 and OC=O, Cl···O**

| distance (Å) | energy (kcal/mol) |
| --- | --- |
| 2.94 | -3.1 |
| 3.14 | -5.9 |
| 3.34 | -6.5 |
| 3.54 | -6.1 |
| 3.74 | -5.3 |
| 4.04 | -4.0 |
| 4.34 | -2.9 |
| 4.84 | -1.6 |
| 5.34 | -0.9 |
| 6.34 | -0.3 |
| 7.34 | -0.1 |
| 9.34 | 0.0 |

**C=CCC1CC1 and CSC, C···S**

| distance (Å) | energy (kcal/mol) |
| --- | --- |
| 3.59 | -1.9 |
| 3.79 | -3.1 |
| 3.99 | -3.4 |
| 4.19 | -3.2 |
| 4.39 | -2.9 |
| 4.69 | -2.3 |
| 4.99 | -1.7 |
| 5.49 | -1.1 |
| 5.99 | -0.7 |
| 6.99 | -0.3 |
| 7.99 | -0.1 |
| 9.99 | 0.0 |

**C=C=COC and CF, C···C**

| distance (Å) | energy (kcal/mol) |
| --- | --- |
| 3.06 | -1.2 |
| 3.26 | -2.5 |
| 3.46 | -2.7 |
| 3.66 | -2.6 |
| 3.86 | -2.3 |
| 4.16 | -1.7 |
| 4.46 | -1.3 |
| 4.96 | -0.8 |
| 5.46 | -0.5 |
| 6.46 | -0.2 |
| 7.46 | -0.1 |
| 9.46 | -0.1 |

**FC(F)CS and COC=O, S···O**

| distance (Å) | energy (kcal/mol) |
| --- | --- |
| 3.08 | -1.8 |
| 3.28 | -4.0 |
| 3.48 | -4.5 |
| 3.68 | -4.2 |
| 3.88 | -3.7 |
| 4.18 | -2.8 |
| 4.48 | -2.1 |
| 4.98 | -1.3 |
| 5.48 | -0.8 |
| 6.48 | -0.3 |
| 7.48 | -0.2 |
| 9.48 | -0.1 |

**O/C=C/CO and COC, H···O**

| distance (Å) | energy (kcal/mol) |
| --- | --- |
| 1.41 | -2.2 |
| 1.61 | -7.1 |
| 1.81 | -8.1 |
| 2.01 | -7.6 |
| 2.21 | -6.6 |
| 2.51 | -5.0 |
| 2.81 | -3.7 |
| 3.31 | -2.3 |
| 3.81 | -1.4 |
| 4.81 | -0.7 |
| 5.81 | -0.3 |
| 7.81 | -0.1 |